## Computed bonds broken and formed (isolated molecules, 298.15 K, bond dissociation enthalpies in kJ/mol, ±3 kJ/mol)

CC(=O)Nc1cc(C(C)=O)cc(N(C)C)c1 + hydrogen sulfide, S -> CC(=O)NS + CC(=O)c1cccc(N(C)C)c1: ΔH 68 kJ/mol
  broken: N-C in CC(=O)Nc1cc(C(C)=O)cc(N(C)C)c1 462, S-H in hydrogen sulfide, S 380
  formed: N-S in CC(=O)NS 304, C-H in CC(=O)c1cccc(N(C)C)c1 470

CC(=O)Nc1cc(C=O)cc(-c2ccccc2)c1 + hydrogen peroxide, OO -> water, O + CC(=O)Nc1cc(C(=O)O)cc(-c2ccccc2)c1: ΔH -365 kJ/mol
  broken: H-C in CC(=O)Nc1cc(C=O)cc(-c2ccccc2)c1 380, O-O in hydrogen peroxide, OO 210
  formed: H-O in water, O 496, C-O in CC(=O)Nc1cc(C(=O)O)cc(-c2ccccc2)c1 459

CC(=O)Nc1cc(N)cc(C(F)(F)F)c1 + chloromethane, CCl -> methane, C + CC(=O)Nc1cc(N)c(Cl)c(C(F)(F)F)c1: ΔH -12 kJ/mol
  broken: H-C in CC(=O)Nc1cc(N)cc(C(F)(F)F)c1 483, C-Cl in chloromethane, CCl 350
  formed: H-C in methane, C 438, C-Cl in CC(=O)Nc1cc(N)c(Cl)c(C(F)(F)F)c1 407

CC(=O)Nc1cc(N)cc(C(N)=O)c1 + hydrogen chloride, Cl -> NC(=O)Cl + CC(=O)Nc1cccc(N)c1: ΔH 30 kJ/mol
  broken: C-C in CC(=O)Nc1cc(N)cc(C(N)=O)c1 423, Cl-H in hydrogen chloride, Cl 431
  formed: C-Cl in NC(=O)Cl 353, C-H in CC(=O)Nc1cccc(N)c1 471

CC(=O)Nc1cc(N)cc(N(C)C)c1 + hydrogen chloride, Cl -> CC(=O)Nc1cc(Cl)cc(N(C)C)c1 + ammonia, N: ΔH 9 kJ/mol
  broken: C-N in CC(=O)Nc1cc(N)cc(N(C)C)c1 434, Cl-H in hydrogen chloride, Cl 431
  formed: C-Cl in CC(=O)Nc1cc(Cl)cc(N(C)C)c1 407, N-H in ammonia, N 449